**Computed reaction thermochemistry (gas phase, 298.15 K, machine-learned potential, ±0.7 kcal/mol)**

reaction	type	reaction enthalpy (kcal/mol)
CC=CC(=O)CC(C)=O + O=C=O (carbon dioxide) -> CC(=O)CC(=O)C=CCC(=O)O	reverse of the loss of carbon dioxide	8.6
CNC(=O)CC=CC(=O)CC(C)=O + O (water) -> CC(=O)CC(=O)C=CCC(=O)O + CN (methylamine)	reverse of the condensation of the acid with methylamine	7.1
CC(=O)CC(=O)C1CC=CCC1CC(=O)O -> CC(=O)CC(=O)C=CCC(=O)O + C=CC=C (1,3-butadiene)	reverse of the Diels-Alder reaction with 1,3-butadiene	38.2
CC(=O)CC(=O)CC(Cl)CC(=O)O -> CC(=O)CC(=O)C=CCC(=O)O + Cl (hydrogen chloride)	reverse of the addition of hydrogen chloride to the C=C bond	13.0